Reaction enthalpies from bond strengths (computed, isolated molecules, 298.15 K, bond dissociation enthalpies in kJ/mol, ±2 kJ/mol)

C=C(COC)COC=CN + OO (hydrogen peroxide) → C=C(COC)COC=CO + NO (hydroxylamine)
Broken: C-N in C=C(COC)COC=CN 425.0, O-O in OO (hydrogen peroxide) 209.5
Formed: C-O in C=C(COC)COC=CO 461.1, N-O in NO (hydroxylamine) 265.9
ΔH = 634.5 - 727.0 = -92.5 kJ/mol